# Reaction enthalpies from bond strengths (calculated, gas phase, 298.15 K, bond dissociation enthalpies in kJ/mol, from a machine-learned potential, ±2 kJ/mol)

O=C(O)CCC(=O)CCC(=O)O + ClCl → O=C(O)CCC(=O)CCl + O=C(O)CCl
Broken: C-C in O=C(O)CCC(=O)CCC(=O)O 347, Cl-Cl in ClCl 242
Formed: C-Cl in O=C(O)CCC(=O)CCl 321, C-Cl in O=C(O)CCl 317
ΔH = 589 - 638 = -49 kJ/mol

CC(=O)CNS(=O)(=O)CC(N)=O + O → NO + CC(=O)CNS(=O)(=O)CC=O
Broken: N-C in CC(=O)CNS(=O)(=O)CC(N)=O 428, O-H in O 496
Formed: N-O in NO 266, C-H in CC(=O)CNS(=O)(=O)CC=O 377
ΔH = 924 - 643 = 281 kJ/mol

COC(=O)C(C#N)Cc1ccc(F)cc1 + ClCl → COC(=O)C(C#N)CCl + Fc1ccc(Cl)cc1
Broken: C-C in COC(=O)C(C#N)Cc1ccc(F)cc1 444, Cl-Cl in ClCl 242
Formed: C-Cl in COC(=O)C(C#N)CCl 352, C-Cl in Fc1ccc(Cl)cc1 406
ΔH = 686 - 758 = -72 kJ/mol